**Geometry and vibrations of NC(=O)CC(=O)SCC(F)F, C5H7F2NO2S (computed, gas phase, Å, at the energy minimum)**

18
NC(=O)CC(=O)SCC(F)F C5H7F2NO2S
H -0.031 -2.742 -0.024
C -0.137 0.265 -0.260
C -0.657 1.381 -1.133
F 1.626 -3.366 -0.935
C 1.706 -1.543 0.546
F 1.212 -3.729 1.179
H 2.775 -1.714 0.647
O -0.882 3.728 -0.772
S 1.484 -0.268 -0.702
H 0.095 1.717 -1.842
C 1.035 -2.840 0.167
H -1.977 1.428 1.079
H 1.294 -1.185 1.486
O -0.769 -0.227 0.651
H -2.204 3.145 1.266
H -1.505 0.977 -1.690
N -1.921 2.361 0.708
C -1.146 2.614 -0.371

Harmonic vibrations (cm^-1): 28, 41, 55, 58, 80, 169, 231, 263, 301, 376, 406, 410, 458, 504, 545, 557, 565, 588, 679, 792, 806, 850, 890, 956, 1036, 1066, 1106, 1137, 1153, 1199, 1237, 1282, 1325, 1372, 1395, 1419, 1447, 1458, 1626, 1721, 1777, 3060, 3089, 3124, 3144, 3159, 3574, 3718
Zero-point energy: 80.4 kcal/mol
Entropy at 298.15 K (vibrations below 60 cm^-1 counted as 60): 460.0 J/(mol K)
Rotational constants (GHz): 2.502, 0.396, 0.364